**Bond dissociation enthalpy by substituent (computed, isolated molecules, 298.15 K, ±1.8 kJ/mol)**

substituent: molecule, product, bond dissociation enthalpy (kJ/mol)
oxiranyl: BrCOCC1CO1, Br[CH]OCC1CO1 + [H], 409
methylsulfonyl: CS(=O)(=O)COCBr, CS(=O)(=O)CO[CH]Br + [H], 416
isopropyl: CC(C)COCBr, CC(C)CO[CH]Br + [H], 405
bromo: BrCOCBr, Br[CH]OCBr + [H], 413
ethyl: CCCOCBr, CCCO[CH]Br + [H], 405

methylsulfonyl: CNCS(C)(=O)=O, CN[CH]S(C)(=O)=O + [H], 368
methoxy: CNCOC, CN[CH]OC + [H], 394
dimethylamino: CNCN(C)C, CN[CH]N(C)C + [H], 383
acetamido: CNCNC(C)=O, CN[CH]NC(C)=O + [H], 376
vinyl: C=CCNC, C=C[CH]NC + [H], 324